# Calculated electron affinities of radicals (isolated molecules, 298.15 K, ±0.5 kcal/mol)

| radical | anion | electron affinity (kcal/mol) |
| --- | --- | --- |
| CSC1CCC(Br)C(C([O])=O)C1 | CSC1CCC(Br)C(C(=O)[O-])C1 | 86.4 |
| O=C([CH]O)NCCO | O=C([CH-]O)NCCO | 35.6 |
| O=C(CO)[N]CCO | O=C(CO)[N-]CCO | 80.9 |
| [O]CCNC(=O)CO | O=C(CO)NCC[O-] | 67.1 |
| NCC[N]C(=O)OCC(=O)O | NCC[N-]C(=O)OCC(=O)O | 83.5 |
| NCCNC(=O)O[CH]C(=O)O | NCCNC(=O)O[CH-]C(=O)O | 46.0 |
| NCCNC(=O)OCC([O])=O | NCCNC(=O)OCC(=O)[O-] | 93.7 |
| [CH2]C(=O)CNC(=O)OCC=O | [CH2-]C(=O)CNC(=O)OCC=O | 58.8 |
| CC(=O)[CH]NC(=O)OCC=O | CC(=O)[CH-]NC(=O)OCC=O | 46.6 |
| CC(=O)C[N]C(=O)OCC=O | CC(=O)C[N-]C(=O)OCC=O | 79.7 |
| CC(=O)CNC(=O)O[CH]C=O | CC(=O)CNC(=O)O[CH-]C=O | 48.9 |